Reaction thermochemistry (calculated, gas phase, 298.15 K, from a machine-learned potential, ±0.6 kcal/mol):

reaction: reaction enthalpy (kcal/mol)
NC(=O)CCCC=O + water (O) -> NC(=O)CCCC(O)O: -9.7
NC(CCl)CC=O + hydrogen cyanide (C#N) -> N#CC(O)CC(N)CCl: -13.9
NCC(N)CC=O + hydrogen cyanide (C#N) -> N#CC(O)CC(N)CN: -15.2
NCCC(N)CC=O + hydrogen cyanide (C#N) -> N#CC(O)CC(N)CCN: -17.1
O=CCC(Cl)CC=O + methanol (CO) -> COC(O)CC(Cl)CC=O: -13.5
O=CCC(F)CO + methane (C) -> propanal (CCC=O) + OCCF: 6.2